Bond dissociation enthalpy by substituent (calculated, gas phase, 298.15 K, from a machine-learned potential, ±0.6 kcal/mol)

substituent: molecule | product | bond dissociation enthalpy (kcal/mol)
- benzyl: CSc1nc(Cc2ccccc2)c[nH]1 | CSc1nc(Cc2ccccc2)[c][nH]1 + [H] | 121.0
- acetyl: CSc1nc(C(C)=O)c[nH]1 | CSc1nc(C(C)=O)[c][nH]1 + [H] | 121.7
- methylsulfonyl: CSc1nc(S(C)(=O)=O)c[nH]1 | CSc1nc(S(C)(=O)=O)[c][nH]1 + [H] | 122.8
- chloro: CSc1nc(Cl)c[nH]1 | CSc1nc(Cl)[c][nH]1 + [H] | 122.1
- H: CSc1ncc[nH]1 | CSc1nc[c][nH]1 + [H] | 120.4

- cyclopropyl: CC(CCC1CC1)S(C)(=O)=O | [CH3] + CS(=O)(=O)[CH]CCC1CC1 | 89.0
- hydroxy: CC(CCO)S(C)(=O)=O | [CH3] + CS(=O)(=O)[CH]CCO | 89.3
- hydroxymethyl: CC(CCCO)S(C)(=O)=O | [CH3] + CS(=O)(=O)[CH]CCCO | 88.1
- mercapto: CC(CCS)S(C)(=O)=O | [CH3] + CS(=O)(=O)[CH]CCS | 89.6
- dimethylamino: CC(CCN(C)C)S(C)(=O)=O | [CH3] + CN(C)CC[CH]S(C)(=O)=O | 89.9

- dimethylamino: CN(C)c1ncccc1-c1ccccc1 | CN(C)c1n[c]ccc1-c1ccccc1 + [H] | 107.0
- cyclopropyl: c1ccc(-c2cccnc2C2CC2)cc1 | [c]1ccc(-c2ccccc2)c(C2CC2)n1 + [H] | 106.9
- methylsulfonyl: CS(=O)(=O)c1ncccc1-c1ccccc1 | CS(=O)(=O)c1n[c]ccc1-c1ccccc1 + [H] | 108.7
- methyl: Cc1ncccc1-c1ccccc1 | Cc1n[c]ccc1-c1ccccc1 + [H] | 107.2
- nitro: O=[N+]([O-])c1ncccc1-c1ccccc1 | O=[N+]([O-])c1n[c]ccc1-c1ccccc1 + [H] | 109.5